Computed positions (Å), relaxed molecules. Atoms in the order of the SMILES, hydrogens last

## COc1ccc([C@H]2C=C[C@@H](C=O)C=C2)cc1

Bonds of each atom but hydrogen, with their lengths:
C1: O2 1.415, H17 1.091, H18 1.084, H19 1.091
O2: C1 1.415, C3 1.359
C3: O2 1.359, C4 1.390, C16 1.398
C4: C3 1.390, C5 1.396, H20 1.079
C5: C4 1.396, C6 1.387, H21 1.083
C6: C5 1.387, C7 1.518, C15 1.399
C7: C6 1.518, C8 1.502, C14 1.501, H22 1.096
C8: C7 1.502, C9 1.334, H23 1.082
C9: C8 1.334, C10 1.501, H24 1.083
C10: C9 1.501, C11 1.520, C13 1.501, H25 1.093
C11: C10 1.520, O12 1.205, H26 1.106
O12: C11 1.205
C13: C10 1.501, C14 1.333, H27 1.084
C14: C7 1.501, C13 1.333, H28 1.084
C15: C6 1.399, C16 1.383, H29 1.082
C16: C3 1.398, C15 1.383, H30 1.079

Double bonds: C8=C9, C11=O12, C13=C14
Aromatic bonds: C3:C4, C3:C16, C4:C5, C5:C6, C6:C15, C15:C16

Angles: C1–O2–C3 117°, O2–C3–C4 125°, O2–C3–C16 116°, C4–C3–C16 120°, C3–C4–C5 119°, C4–C5–C6 122°, C5–C6–C7 121°, C5–C6–C15 118°, C7–C6–C15 121°, C6–C7–C8 111°, C6–C7–C14 111°, C8–C7–C14 112°, C7–C8–C9 124°, C8–C9–C10 124°, C9–C10–C11 109°, C9–C10–C13 112°, C11–C10–C13 109°, C10–C11–O12 125°, C10–C13–C14 124°, C7–C14–C13 124°, C6–C15–C16 121°, C3–C16–C15 120°

30
COc1ccc([C@H]2C=C[C@@H](C=O)C=C2)cc1
C -0.872 -2.833 4.294
O -0.816 -2.948 2.885
C -0.524 -1.818 2.189
C -0.278 -0.578 2.766
C 0.013 0.513 1.945
C 0.062 0.392 0.564
C 0.383 1.583 -0.320
C 1.647 1.354 -1.099
C 1.720 1.372 -2.431
C 0.539 1.610 -3.326
C 0.282 0.352 -4.139
O 0.323 0.295 -5.342
C -0.703 1.942 -2.551
C -0.770 1.921 -1.220
C -0.192 -0.864 0.003
C -0.481 -1.957 0.799
H -1.648 -2.130 4.601
H -1.112 -3.823 4.665
H 0.088 -2.514 4.702
H -0.307 -0.443 3.836
H 0.205 1.476 2.401
H 0.548 2.431 0.355
H 2.541 1.166 -0.519
H 2.672 1.197 -2.917
H 0.760 2.398 -4.050
H 0.047 -0.542 -3.531
H -1.584 2.197 -3.128
H -1.706 2.163 -0.729
H -0.160 -0.983 -1.072
H -0.676 -2.928 0.370

## CC(=O)C/C=N/N

Bonds of each atom but hydrogen, with their lengths:
C1: C2 1.506, H8 1.091, H9 1.085, H10 1.090
C2: C1 1.506, O3 1.210, C4 1.518
O3: C2 1.210
C4: C2 1.518, C5 1.490, H11 1.091, H12 1.096
C5: C4 1.490, N6 1.273, H13 1.090
N6: C5 1.273, N7 1.385
N7: N6 1.385, H14 1.014, H15 1.007

Double bonds: C2=O3, C5=N6

Angles: C1–C2–O3 122°, C1–C2–C4 116°, O3–C2–C4 122°, C2–C4–C5 113°, C4–C5–N6 119°, C5–N6–N7 117°

15
CC(=O)C/C=N/N
C 1.944 -1.737 -0.638
C 1.043 -0.880 0.212
O 1.342 -0.542 1.335
C -0.274 -0.472 -0.423
C -1.017 0.546 0.372
N -1.364 1.640 -0.179
N -2.107 2.515 0.596
H 2.302 -1.149 -1.484
H 2.787 -2.085 -0.051
H 1.391 -2.584 -1.045
H -0.099 -0.094 -1.431
H -0.867 -1.387 -0.532
H -1.240 0.329 1.417
H -1.893 2.447 1.585
H -1.947 3.453 0.266

## C=CCO[C@@H](C=C)C(=C)C

Bonds of each atom but hydrogen, with their lengths:
C1: C2 1.331, H11 1.081, H12 1.080
C2: C1 1.331, C3 1.501, H13 1.085
C3: C2 1.501, O4 1.412, H14 1.097, H15 1.091
O4: C3 1.412, C5 1.420
C5: O4 1.420, C6 1.500, C8 1.515, H16 1.096
C6: C5 1.500, C7 1.330, H17 1.084
C7: C6 1.330, H18 1.081, H19 1.079
C8: C5 1.515, C9 1.335, C10 1.498
C9: C8 1.335, H20 1.081, H21 1.082
C10: C8 1.498, H22 1.087, H23 1.090, H24 1.091

Double bonds: C1=C2, C6=C7, C8=C9

Angles: C1–C2–C3 124°, C2–C3–O4 113°, C3–O4–C5 113°, O4–C5–C6 109°, O4–C5–C8 111°, C6–C5–C8 111°, C5–C6–C7 125°, C5–C8–C9 120°, C5–C8–C10 117°, C9–C8–C10 123°

24
C=CCO[C@@H](C=C)C(=C)C
C -2.167 1.851 1.152
C -1.720 0.883 1.948
C -0.374 0.232 1.820
O 0.340 0.650 0.676
C -0.054 -0.038 -0.502
C 0.379 0.762 -1.695
C 1.002 1.936 -1.638
C 0.537 -1.432 -0.538
C -0.255 -2.495 -0.694
C 2.025 -1.531 -0.401
H -1.561 2.227 0.339
H -3.144 2.287 1.302
H -2.338 0.519 2.762
H -0.486 -0.859 1.825
H 0.243 0.495 2.680
H -1.146 -0.129 -0.526
H 0.148 0.307 -2.651
H 1.241 2.392 -0.688
H 1.282 2.455 -2.542
H 0.149 -3.496 -0.753
H -1.328 -2.383 -0.779
H 2.353 -2.566 -0.457
H 2.348 -1.107 0.550
H 2.521 -0.959 -1.186